Acidities of ON=CC1C2CCCC12 (calculated, gas phase, 298.15 K, machine-learned potential, ±0.5 kcal/mol)

ion formed: atom, deprotonation enthalpy (kcal/mol)
[O-]N=CC1C2CCCC12: O, 365.3